## Cube of single atoms of O and Si, Si9O10, computed

Start (Å):
O 0.03 0.06 0.04
Si 1.86 -0.15 0.05
O 3.61 0.03 0.02
Si 3.90 1.59 0.02
O 3.93 3.41 -0.02
Si 2.40 3.79 0.12
O 0.66 3.91 0.02
Si 0.00 2.64 0.01
O 0.03 0.11 2.82
Si 2.67 -0.04 3.89
O 3.82 0.64 3.92
Si 3.96 2.47 4.01
O 3.51 3.95 3.85
Si 1.72 3.89 3.85
O -0.12 3.59 3.84
Si 0.03 1.83 3.82
O 3.93 0.07 1.95
Si 4.04 3.97 1.96
O 0.01 3.86 2.00

Relaxed: Si9O10
Energy released: 957 kcal/mol, ±2%

Relaxed positions (Å):
O 0.92 0.69 -0.01
Si 2.24 0.59 0.84
O 3.62 0.67 0.02
Si 4.33 1.95 -0.78
O 3.42 3.21 -0.23
Si 2.16 3.58 0.75
O 0.74 3.36 0.05
Si -0.35 1.97 0.03
O -0.53 1.91 1.84
Si 1.76 -0.04 3.58
O 3.02 0.59 4.43
Si 3.97 1.72 5.16
O 3.47 3.18 4.51
Si 2.42 3.96 3.56
O 0.98 3.21 3.77
Si 0.69 1.90 2.83
O 2.30 -0.47 2.07
Si 2.69 5.54 1.98
O 2.15 2.07 1.76

---

## House of single atoms of O, O16

Start (Å):
O (-2.73, 0.03, 0.01); O (-1.31, -0.03, 0.09); O (-0.09, -0.02, 0.00); O (1.09, 0.16, -0.03); O (2.32, -0.03, 0.03); O (2.40, 0.86, -0.06); O (2.55, 2.12, -0.05); O (2.57, 3.33, -0.01); O (1.87, 4.21, 0.03); O (0.99, 5.08, 0.04); O (0.11, 5.97, -0.07); O (-0.74, 5.23, -0.06); O (-1.58, 4.39, -0.03); O (-2.52, 3.75, -0.03); O (-2.56, 2.43, -0.07); O (-2.50, 1.23, 0.05)

Relaxed: 4 O3 and 2 O2
Energy released: 71.4 eV, ±2%

Relaxed positions (Å):
O -4.21 -1.06 0.16
O -2.98 -1.37 0.16
O 0.14 -1.56 -0.14
O 1.25 -1.10 -0.06
O 4.50 -1.48 0.07
O 4.41 -0.28 -0.04
O 4.39 2.78 -0.04
O 4.45 4.05 -0.01
O 3.35 4.68 -0.01
O 1.29 6.80 0.00
O 0.26 7.54 -0.10
O -0.87 6.96 -0.10
O -3.12 5.00 -0.06
O -4.25 4.42 -0.04
O -4.25 3.15 -0.07
O -4.49 0.18 0.12

Heated to 2200 K, 1.5 ps at each temperature: 3 O3, 3 O2 (oxygen) and O